Computed bond dissociation enthalpies of CC(=O)NC1CCN(CN)C1 (gas phase, 298.15 K, ±0.02 eV):

| bond | radicals formed | bond dissociation enthalpy (eV) |
| --- | --- | --- |
| C-N | CC(=O)NC1CC[N]C1 + [CH2]N | 3.239 |
| C-N | [CH2]N1CCC(NC(C)=O)C1 + [NH2] (amino radical) | 3.497 |
| C-C | [CH3] (methyl radical) + NCN1CCC(N[C]=O)C1 | 3.802 |
| C-H | CC(=O)NC1C[CH]N(CN)C1 + [H] (hydrogen atom) | 3.961 |
| C-H | CC(=O)NC1[CH]N(CN)CC1 + [H] (hydrogen atom) | 3.964 |
| C-H | CC(=O)NC1CCN([CH]N)C1 + [H] (hydrogen atom) | 4.004 |
| C-H | CC(=O)N[C]1CCN(CN)C1 + [H] (hydrogen atom) | 4.074 |
| C-N | CC([NH])=O + NCN1C[CH]CC1 | 4.120 |
| C-N | C[C]=O (acetyl radical) + [NH]C1CCN(CN)C1 | 4.189 |
| C-H | CC(=O)NC1[CH]CN(CN)C1 + [H] (hydrogen atom) | 4.277 |
| C-H | [CH2]C(=O)NC1CCN(CN)C1 + [H] (hydrogen atom) | 4.302 |
| N-H | CC(=O)NC1CCN(C[NH])C1 + [H] (hydrogen atom) | 4.376 |
| N-H | CC(=O)[N]C1CCN(CN)C1 + [H] (hydrogen atom) | 4.673 |